**Calculated molecules in contact (isolated molecules, best geometry found, against the relaxed molecules far apart, from a machine-learned potential, ±0.4 kJ/mol)**

pair: energy gained on contact (kJ/mol)
CC(=O)CO[SiH3] with N: 13